**Calculated heats of reaction (gas phase, 298.15 K, machine-learned potential, ±3 kJ/mol)**

reaction: type | heat of reaction (kJ/mol) | ΔG (kJ/mol)
CC(=O)OCC=CCS(C)(=O)=O + 1,3-butadiene (C=CC=C) = CC(=O)OCC1CC=CCC1CS(C)(=O)=O: Diels-Alder reaction with 1,3-butadiene | -160.5 | -98.1
CC(=O)OCC=CCS(C)(=O)=O + water (O) = acetic acid (CC(=O)O) + CS(=O)(=O)CC=CCO: hydrolysis of the C(=O)-O bond | 14.1 | 9.4
CC(=O)OCC=CC[N+](=O)[O-] + hydrogen ([H][H]) = CC(=O)OCCCC[N+](=O)[O-]: hydrogenation of the C=C bond | -133.5 | -95.9
CC(=O)OCC=CC[N+](=O)[O-] + hydrogen chloride (Cl) = CC(=O)OCC(Cl)CC[N+](=O)[O-]: addition of hydrogen chloride to the C=C bond | -70.5 | -21.4
CC(C)(C)CC=CCBr + methane (C) = bromomethane (CBr) + CC=CCC(C)(C)C: exchange of groups with methane | 17.8 | 10.5
CC(C)(C)CC=CCBr + hydrogen bromide (Br) = CC(C)(C)CC(Br)CCBr: addition of hydrogen bromide to the C=C bond | -64.9 | -16.5
CC(C)(C)CC=CCC(=O)N=[N+]=[N-] + bromine (BrBr) = CC(C)(C)CC(Br)C(Br)CC(=O)N=[N+]=[N-]: addition of bromine to the C=C bond | -111.1 | -57.9
CC(C)(C)CC=CCC(=O)N=[N+]=[N-] + hydrogen chloride (Cl) = CC(C)(C)CC(Cl)CCC(=O)N=[N+]=[N-]: addition of hydrogen chloride to the C=C bond | -61.4 | -13.1
CC(C)(C)CC=CCC(=O)O + methanol (CO) = COC(=O)CC=CCC(C)(C)C + water (O): esterification with methanol | -20.3 | -14.6
CC(C)(C)CC=CCC(=O)O + water (O) = CC(C)(C)CC(O)CCC(=O)O: addition of water to the C=C bond | -41.6 | 8.6
CC(C)(C)CC=CCC(F)(F)F + hydrogen chloride (Cl) = CC(C)(C)CC(Cl)CCC(F)(F)F: addition of hydrogen chloride to the C=C bond | -56.0 | -9.1
CC(C)(C)CC=CCC(F)(F)F + bromine (BrBr) = CC(C)(C)CC(Br)C(Br)CC(F)(F)F: addition of bromine to the C=C bond | -103.5 | -51.5